Calculated reaction enthalpies from bond strengths (isolated molecules, 298.15 K, bond dissociation enthalpies in kcal/mol, machine-learned potential, ±0.5 kcal/mol)

CSCC(C(=O)O)C(C)(C)C + F → CSCF + CC(C)(C)CC(=O)O
Broken: C-C in CSCC(C(=O)O)C(C)(C)C 74.5, F-H in F 136.3
Formed: C-F in CSCF 104.7, C-H in CC(C)(C)CC(=O)O 94.6
ΔH = 210.8 - 199.3 = 11.5 kcal/mol

CC(=O)CCC(=O)O + N → CC(=O)CCC(N)=O + O
Broken: C-O in CC(=O)CCC(=O)O 110.2, N-H in N 107.2
Formed: C-N in CC(=O)CCC(N)=O 99.9, O-H in O 118.6
ΔH = 217.4 - 218.5 = -1.1 kcal/mol

CC(C)C(CCN)CCC(=O)O + OO → NCCO + CC(C)C(O)CCC(=O)O
Broken: C-C in CC(C)C(CCN)CCC(=O)O 85.2, O-O in OO 50.1
Formed: C-O in NCCO 96.7, C-O in CC(C)C(O)CCC(=O)O 96.8
ΔH = 135.3 - 193.5 = -58.2 kcal/mol